## Calculated reaction energies (isolated molecules, 298.15 K, ±0.8 kcal/mol)

reaction: ΔH (kcal/mol); Gibbs energy of reaction (kcal/mol)
- C1=CC(Oc2ccccc2)C=CO1 + [H][H] → C1=CC(Oc2ccccc2)CCO1: -25.4; -16.4
- C1=CC(Oc2ccccc2)C=CO1 + BrBr → BrC1OC=CC(Oc2ccccc2)C1Br: -23.4; -11.3
- COC(=O)c1ccc(F)nn1 + O[N+](=O)[O-] → COC(=O)c1cc([N+](=O)[O-])c(F)nn1 + O: -18.4; -17.1
- COC(=O)c1ccc(F)nn1 + ClCl → COC(=O)c1cc(Cl)c(F)nn1 + Cl: -25.5; -25.0